Reaction energies (computed, gas phase, 298.15 K, ±0.8 kcal/mol):

reaction: type | ΔH (kcal/mol)
C#Cc1ccc2ccc(C)cc2n1 + O[N+](=O)[O-] (nitric acid) -> C#Cc1ccc2ccc(C)c([N+](=O)[O-])c2n1 + O (water): nitration of the aromatic ring with nitric acid | -24.5
C#Cc1ccc2ccc(C)cc2n1 + ClCl (chlorine) -> C#Cc1ccc2c(Cl)cc(C)cc2n1 + Cl (hydrogen chloride): chlorination of the aromatic ring | -29.2
C#Cc1ccc2ccc(C)nc2c1 + ClCl (chlorine) -> C#Cc1cc(Cl)c2ccc(C)nc2c1 + Cl (hydrogen chloride): chlorination of the aromatic ring | -28.9
C#Cc1ccc2ccc(C)nc2c1 + ClCl (chlorine) -> C#Cc1ccc2c(Cl)cc(C)nc2c1 + Cl (hydrogen chloride): chlorination of the aromatic ring | -29.4
C#Cc1ccc2ccc(CC)cc2n1 + O[N+](=O)[O-] (nitric acid) -> C#Cc1cc([N+](=O)[O-])c2ccc(CC)cc2n1 + O (water): nitration of the aromatic ring with nitric acid | -24.9
C#Cc1ccc2ccc(CC)cc2n1 + ClCl (chlorine) -> C#Cc1ccc2ccc(C(C)Cl)cc2n1 + Cl (hydrogen chloride): chlorination of a saturated carbon | -30.1
C#Cc1ccc2ccc(CC)nc2c1 + ClCl (chlorine) -> C#Cc1cc(Cl)c2ccc(CC)nc2c1 + Cl (hydrogen chloride): chlorination of the aromatic ring | -29.0
C#Cc1ccc2ccc(CC)nc2c1 + [H][H] (hydrogen) -> C=Cc1ccc2ccc(CC)nc2c1: hydrogenation of the C#C bond to C=C | -41.5